Calculated positions (Å), relaxed molecules. Atoms in no particular order

N1: at (-0.223, 2.311, 0.666)
H2: at (1.481, 1.386, -0.282)
C3: at (1.056, 2.306, 0.103)
H4: at (2.753, 3.451, -0.379)
H5: at (1.345, 4.359, 0.435)
H6: at (-1.899, 1.318, 1.172)
C7: at (0.059, -2.760, -0.726)
C8: at (-0.916, 1.231, 0.711)
C9: at (-1.437, -1.119, 0.397)
H10: at (-1.286, -3.198, 0.814)
H11: at (2.040, -3.100, -1.772)
H12: at (-2.032, -2.826, -0.717)
H13: at (0.362, -0.291, -0.267)
C14: at (-0.579, -0.106, 0.231)
C15: at (1.114, -2.933, -1.280)
C16: at (1.762, 3.440, 0.050)
C17: at (-1.215, -2.534, -0.051)
H18: at (-2.382, -0.933, 0.898)

SMILES: C#CC/C=C/C=N\C=C

S1: at (-1.969, -0.604, -1.426)
O2: at (2.901, -0.717, 1.479)
C3: at (3.296, -1.281, 0.223)
H4: at (2.718, -2.143, -0.087)
H5: at (-4.173, 0.100, -1.829)
H6: at (-1.706, -0.983, 0.880)
H7: at (3.294, 0.899, 0.184)
C8: at (-3.545, 0.108, -0.942)
H9: at (1.161, 0.666, -1.084)
H10: at (0.735, 0.930, 1.912)
H11: at (0.573, -1.540, 0.912)
H12: at (0.868, 2.268, 0.764)
C13: at (-0.959, 1.075, 0.560)
C14: at (1.211, 0.262, -0.069)
H15: at (-1.613, 1.354, 1.384)
O16: at (-1.344, 0.359, -2.369)
H17: at (-1.203, 1.699, -0.302)
H18: at (-3.995, -0.502, -0.160)
C19: at (2.652, 0.029, 0.283)
C20: at (-1.116, -0.406, 0.166)
C21: at (0.311, -0.970, 0.019)
H22: at (4.364, -1.346, 0.069)
H23: at (-3.392, 1.131, -0.607)
C24: at (0.525, 1.241, 0.886)
H25: at (0.405, -1.629, -0.845)

SMILES: C[S@@](=O)[C@@H]1CC[C@@H]([C@@H]2CO2)C1

H1: at (-1.042, -1.968, -0.853)
H2: at (2.654, -2.907, 0.817)
C3: at (-0.490, -0.025, -0.160)
Cl4: at (1.014, -2.741, 2.521)
C5: at (-0.464, -1.530, -0.037)
C6: at (-0.471, 2.765, -0.376)
H7: at (1.457, -1.976, -1.042)
H8: at (0.397, 2.747, 1.589)
C9: at (1.636, -2.565, 0.915)
C10: at (0.005, 0.764, 0.880)
C11: at (0.938, -2.052, -0.093)
H12: at (-1.361, -0.002, -2.118)
C13: at (0.013, 2.149, 0.775)
C14: at (-0.973, 0.600, -1.306)
H15: at (-0.930, -1.836, 0.899)
H16: at (-1.343, 2.459, -2.312)
C17: at (-0.965, 1.988, -1.415)
H18: at (-0.465, 3.842, -0.458)
H19: at (0.388, 0.285, 1.772)

SMILES: Cl/C=C\Cc1ccccc1

H1: at (1.058, -2.427, -0.599)
H2: at (2.202, 0.455, -0.612)
H3: at (0.222, -1.040, -1.298)
H4: at (1.104, -1.319, 1.609)
H5: at (3.013, -0.952, 0.084)
H6: at (-3.229, 0.464, 0.341)
C7: at (2.308, -0.148, 0.291)
H8: at (0.369, 1.092, 1.860)
O9: at (-3.376, 1.981, -1.820)
C10: at (-2.298, 0.874, -0.028)
H11: at (-1.380, 2.126, -1.559)
H12: at (-0.585, -2.029, -0.084)
C13: at (-2.353, 1.726, -1.227)
C14: at (-1.143, 0.630, 0.554)
C15: at (0.027, 0.411, 1.088)
H16: at (2.731, 0.483, 1.072)
C17: at (0.375, -1.608, -0.380)
C18: at (0.954, -0.718, 0.707)

SMILES: CC(C)C=C=CC=O

O1: at (-1.973, -1.124, 1.775)
O2: at (-1.641, 0.995, 1.421)
H3: at (0.740, -1.154, -2.326)
H4: at (-0.792, 1.312, -0.822)
C5: at (1.081, -0.029, 0.816)
C6: at (-0.303, -0.521, 0.302)
H7: at (1.926, 1.432, -0.546)
H8: at (-0.382, -1.569, 0.045)
N9: at (-1.406, -0.190, 1.238)
N10: at (1.211, 0.774, -0.279)
S11: at (-0.120, -0.149, -2.541)
O12: at (1.754, -0.257, 1.775)
C13: at (-0.094, 0.478, -0.857)

SMILES: O=C1N[C@@H](S)[C@@H]1[N+](=O)[O-]

H1: at (2.482, -1.722, 1.281)
C2: at (-1.112, 1.766, -2.700)
C3: at (-0.478, -1.704, 2.894)
H4: at (-1.929, -1.418, 0.557)
C5: at (0.584, 1.071, -0.968)
C6: at (-0.640, 3.191, -2.854)
C7: at (-1.222, -0.711, 0.145)
H8: at (-1.344, 3.913, -3.238)
H9: at (3.040, -3.048, 3.286)
H10: at (-0.766, -2.701, 4.771)
H11: at (0.890, 1.795, -3.652)
H12: at (-1.492, -1.330, 2.853)
C13: at (0.049, -0.596, 0.708)
C14: at (2.041, -2.653, 3.160)
C15: at (-0.067, -2.467, 3.978)
H16: at (0.029, 3.564, -2.092)
C17: at (-1.582, 0.053, -0.959)
C18: at (0.947, 0.307, 0.132)
C19: at (0.434, -1.402, 1.883)
H20: at (1.931, 0.429, 0.564)
N21: at (1.170, -2.945, 4.129)
H22: at (1.301, 1.768, -1.381)
C23: at (1.729, -1.899, 2.037)
H24: at (-2.569, -0.060, -1.386)
H25: at (-0.484, 2.135, -4.800)
C26: at (-0.127, 2.135, -3.782)
H27: at (-2.121, 1.567, -3.033)
C28: at (-0.689, 0.957, -1.533)

SMILES: c1cc(-c2ccc(C3CC3)cc2)ccn1